# Acidities (computed, isolated molecules, 298.15 K, from a machine-learned potential, ±0.5 kcal/mol)

## COC(=O)CC(C)C

ion formed: atom; deprotonation enthalpy (kcal/mol)
COC(=O)[CH-]C(C)C: C; 371.6

## CC(=Cc1ccc(F)cc1)S(C)(=O)=O

[CH2-]S(=O)(=O)C(C)=Cc1ccc(F)cc1: C; 360.7

## COc1cccc(C(N)=O)c1

COc1cccc(C([NH-])=O)c1: N; 353.6

## CC(C)CNc1cccc(N)c1

CC(C)C[N-]c1cccc(N)c1: N; 363.2
CC(C)CNc1cccc([NH-])c1: N; 367.2

## C=C(C)c1ccc(CC#N)[nH]1

C=C(C)c1ccc(CC#N)[n-]1: N; 341.6
C=C(C)c1ccc([CH-]C#N)[nH]1: C; 348.1